Geometry (computed, gas phase, Å, at the energy minimum)

21
C7H12OS
C -1.8038 -0.3915 0.8029
H 2.2931 -0.3960 -2.6442
H 3.1036 1.1288 -2.2991
C -1.2099 0.5858 1.7803
H -0.1240 1.5959 -0.5102
O 1.9434 0.4007 0.3863
H -1.0871 -1.4693 2.6034
H 0.4620 1.6000 -2.1962
C 0.3737 1.0151 -1.2817
H 0.0576 -1.3640 0.3719
C 2.7435 0.2002 -1.8522
H -1.3484 -2.1467 -0.3473
H 3.5771 -0.3301 -1.4038
H -1.7625 1.4898 1.9873
C 1.7217 0.5342 -0.7999
H -0.1343 0.6863 1.7826
C -1.7837 -0.7130 2.2721
S -0.6317 -0.4252 -1.7320
H -2.7646 -0.1322 0.3794
H -2.7205 -0.6899 2.8069
C -0.9053 -1.1791 -0.1064
SMILES: CC(=O)CSCC1CC1

23
C6H14O2Si
C 2.9415 0.3453 -1.0967
C 1.4665 0.0548 -1.0145
C 1.0862 -1.3382 -0.5719
H -0.9703 -1.1905 -1.2198
O 0.6448 0.9003 -1.3088
O -2.1784 1.1458 -0.7561
Si -1.1406 -0.9104 1.2252
H -2.5333 -1.3919 1.3471
H -1.9856 2.7335 0.5607
H -3.1465 1.4733 0.9730
C -0.4069 -1.5783 -0.3715
H 3.4013 0.2008 -0.1190
H -0.3464 -1.5100 2.3286
H -0.5816 -2.6572 -0.3481
C -2.1512 1.6522 0.5677
H -1.2846 1.1904 2.4867
H 3.1014 1.3639 -1.4345
H 1.4935 -2.0074 -1.3378
H -0.1087 1.3293 1.1975
H -1.2735 1.1600 -1.0914
H 3.4205 -0.3529 -1.7833
C -1.1071 0.9529 1.4342
H 1.6590 -1.5655 0.3328
SMILES: CC(=O)CC[SiH2]CCO

32
C11H13F3N4O
H 0.3860 -1.5944 0.2642
H -0.6681 -1.5955 -2.3170
H -0.2306 2.3582 2.0512
H 2.1859 0.6769 -0.0372
C -3.5354 0.6523 0.5265
N -2.4280 1.4015 0.6320
H 0.1113 2.0222 0.3625
H 0.6550 -2.5250 -3.1773
C -1.3976 0.8184 1.2098
C 0.4181 0.8974 -2.6839
C 1.3266 -1.2500 -1.4781
H 1.9620 -0.3879 -3.4178
H 1.2708 -1.0197 3.1559
H 0.1263 0.2299 3.6764
C -0.0977 1.5544 1.3237
N -3.6861 -0.6009 0.9210
N -2.6540 -1.1921 1.5336
C 1.0402 0.6318 1.7645
C 0.3818 -1.6927 -2.5489
H 2.2841 -1.7653 -1.4363
N 0.7657 -0.8044 -0.2414
F 0.2628 1.3683 -3.9309
H 2.5177 -0.7253 0.9770
F -0.7922 0.8395 -2.1338
O -0.5469 -1.1599 2.3124
C 1.1435 -0.4069 -2.7140
C -1.5503 -0.4964 1.6964
H -4.3959 1.1044 0.0560
C 0.5055 -0.3265 2.8149
H 1.8119 1.2298 2.2556
F 1.1126 1.8361 -2.0102
C 1.7151 -0.0782 0.5932
SMILES: FC(F)(F)[C@@H]1C[C@@H]1NC[C@@H]1COc2nncnc2C1